Deprotonation enthalpies, computed (gas phase, 298.15 K, machine-learned potential, ±1.8 kJ/mol)

**CSCC(O)CN**

{"ion_formed": "CSCC([O-])CN", "atom": "O", "deprotonation_enthalpy_kj_per_mol": 1527.1}

**CSCCCN**

{"ion_formed": "CSCCC[NH-]", "atom": "N", "deprotonation_enthalpy_kj_per_mol": 1638.9}